Heats of reaction (calculated, isolated molecules, 298.15 K, machine-learned potential, ±0.6 kcal/mol):

reaction: ΔH (kcal/mol) | Gibbs energy of reaction (kcal/mol)
CC(=O)NCC(C)Cl + water, O -> CC(=O)NCC(C)O + hydrogen chloride, Cl: 4.6 | 5.7